A relaxed molecule, calculated positions (Å). Atoms in the order of the SMILES, hydrogens last

| atom | x (Å) | y (Å) | z (Å) |
| --- | --- | --- | --- |
| N1 | 1.206 | 0.877 | 4.654 |
| N2 | 0.600 | 0.234 | 3.932 |
| C3 | -0.103 | -0.477 | 3.108 |
| C4 | -1.004 | 0.198 | 2.118 |
| C5 | -0.535 | 0.089 | 0.683 |
| C6 | -1.440 | -0.209 | -0.332 |
| C7 | -1.027 | -0.285 | -1.657 |
| C8 | 0.308 | -0.062 | -1.971 |
| C9 | 0.751 | -0.099 | -3.403 |
| F10 | 2.039 | -0.437 | -3.521 |
| F11 | 0.041 | -0.973 | -4.125 |
| F12 | 0.608 | 1.097 | -3.996 |
| C13 | 1.224 | 0.236 | -0.968 |
| C14 | 0.802 | 0.307 | 0.351 |
| H15 | 0.057 | -1.540 | 3.153 |
| H16 | -2.010 | -0.218 | 2.193 |
| H17 | -1.086 | 1.253 | 2.389 |
| H18 | -2.478 | -0.388 | -0.087 |
| H19 | -1.734 | -0.527 | -2.436 |
| H20 | 2.262 | 0.402 | -1.218 |
| H21 | 1.518 | 0.523 | 1.131 |

Bonds of each atom but hydrogen, with their lengths:
N1: N2 1.141
N2: N1 1.141, C3 1.296
C3: N2 1.296, C4 1.499, H15 1.076
C4: C3 1.499, C5 1.514, H16 1.091, H17 1.092
C5: C4 1.514, C6 1.392, C14 1.395
C6: C5 1.392, C7 1.390, H18 1.081
C7: C6 1.390, C8 1.389, H19 1.079
C8: C7 1.389, C9 1.499, C13 1.391
C9: C8 1.499, F10 1.337, F11 1.338, F12 1.343
F10: C9 1.337
F11: C9 1.338
F12: C9 1.343
C13: C8 1.391, C14 1.387, H20 1.081
C14: C5 1.395, C13 1.387, H21 1.081

Double bonds: N1=N2, N2=C3
Aromatic bonds: C5:C6, C5:C14, C6:C7, C7:C8, C8:C13, C13:C14

SMILES: [N-]=[N+]=CCc1ccc(C(F)(F)F)cc1